## Calculated geometry (isolated molecules, Å, at the energy minimum)

### COC(=O)/C=C\[C@@H](O)SC, C6H10O3S

20
COC(=O)/C=C\[C@@H](O)SC C6H10O3S
C -0.025 0.205 -1.141
H -0.148 1.207 2.014
O 0.618 1.060 -0.563
H -0.945 -1.727 -1.353
H -1.042 1.806 -3.730
O 2.101 -0.384 1.122
C -0.811 0.400 2.313
H 1.741 -2.236 1.773
S 0.132 -1.013 2.907
O -0.650 0.448 -2.297
H -0.886 2.501 -2.091
H -1.420 0.729 3.151
C 1.179 -1.365 1.437
C 0.247 -1.816 0.354
H -0.096 -2.833 0.503
H -1.462 0.123 1.486
C -0.487 1.780 -2.800
H 1.654 0.305 0.602
H 0.565 1.991 -2.971
C -0.266 -1.182 -0.714

Rotational constants (GHz): 2.267, 0.625, 0.605

### COC(=O)/C=C/[C@@H](O)c1ccc(F)cc1, C11H11FO3

26
COC(=O)/C=C/[C@@H](O)c1ccc(F)cc1 C11H11FO3
H -3.635 -4.713 0.326
O -2.453 -3.150 -0.135
H 0.851 0.653 -2.248
O -0.231 -3.358 0.128
H -2.175 -4.577 1.346
C 0.213 1.858 0.866
H -0.779 1.461 1.034
C 0.198 0.695 -1.367
C -1.149 -1.313 -0.711
C 2.152 2.068 -0.541
C 0.025 -0.702 -0.863
H 2.671 1.841 -1.464
H 3.763 3.271 0.265
H -2.033 -5.173 -0.314
C 2.086 3.146 1.580
H -2.082 -0.833 -0.963
C -1.188 -2.698 -0.197
H -0.969 2.136 -1.931
O -1.075 1.204 -1.727
C -2.574 -4.494 0.339
F 2.671 3.921 2.507
H 0.932 -1.233 -0.598
C 0.813 2.659 1.827
C 2.774 2.867 0.415
H 0.317 2.904 2.754
C 0.876 1.560 -0.326

Rotational constants (GHz): 1.330, 0.229, 0.215

### COC(=O)/C=C\[C@@H](O)c1ccc(F)cc1, C11H11FO3

26
COC(=O)/C=C\[C@@H](O)c1ccc(F)cc1 C11H11FO3
C -0.140 -0.423 0.142
C -1.099 0.343 4.232
H -0.916 1.904 1.260
C -0.729 -0.937 3.870
H -1.003 -0.135 -0.467
H 0.113 -1.922 -1.003
C 0.785 0.012 -2.719
C -0.858 1.106 1.991
H 1.014 0.624 -5.861
C 1.442 0.625 -1.551
O 0.128 -1.798 -0.046
H -0.495 0.175 -5.017
F -1.401 0.596 5.518
H 2.287 1.262 -1.765
C -0.479 -0.175 1.591
C 1.041 0.427 -0.289
C 0.585 0.058 -5.043
H -1.471 2.363 3.640
H -0.132 -2.184 2.224
H 0.828 -0.997 -5.132
H -0.689 -1.714 4.618
O 1.171 0.604 -3.854
H 1.602 0.914 0.500
C -1.172 1.378 3.316
C -0.418 -1.192 2.537
O 0.002 -0.915 -2.693

Rotational constants (GHz): 2.223, 0.219, 0.208

### COC(=O)/C=C\[C@@H](O)c1ccccc1, C11H12O3

26
COC(=O)/C=C\[C@@H](O)c1ccccc1 C11H12O3
C 0.355 0.194 0.257
H 1.877 -3.816 -2.641
H -1.250 0.979 -1.069
H -2.072 -0.442 1.232
O 0.763 -2.202 -3.322
C 1.804 -3.168 -3.509
C -0.390 0.888 1.370
H 0.454 -0.865 0.520
H -2.379 2.622 4.206
H -3.341 0.662 3.034
C -0.423 0.280 -1.044
H -0.144 3.460 3.560
C 0.929 -1.402 -2.263
O 1.883 -1.488 -1.517
C -1.651 0.418 1.739
C -2.367 1.039 2.754
H -0.794 -0.318 -3.029
C -0.174 -0.431 -2.151
H 1.519 -3.732 -4.389
O 1.639 0.767 0.119
C -0.570 2.608 3.050
C 0.148 1.986 2.031
C -1.826 2.139 3.413
H 2.756 -2.668 -3.662
H 1.127 2.342 1.748
H 2.126 0.146 -0.437

Rotational constants (GHz): 2.269, 0.287, 0.269

### CO[C@@H](O)/C=C/Br, C4H7BrO2

14
CO[C@@H](O)/C=C/Br C4H7BrO2
H 2.218 -1.022 0.171
H -0.381 -2.012 -0.400
O -0.734 0.505 -0.129
H -1.717 1.110 1.590
H -2.472 -0.247 0.722
C -1.933 0.693 0.604
H 0.991 1.166 -1.619
O -0.368 -1.702 0.510
Br 3.372 0.498 -2.110
H 0.247 -0.128 1.551
H -2.538 1.395 0.040
C 1.712 0.470 -1.223
C 0.137 -0.387 0.493
C 1.467 -0.338 -0.201

Rotational constants (GHz): 5.321, 0.588, 0.543

### CO[C@@H](O)/C=C\C(C)(C)C, C8H16O2

26
CO[C@@H](O)/C=C\C(C)(C)C C8H16O2
H 1.287 2.162 -0.257
H 0.736 0.222 -2.396
C 0.458 0.112 -1.355
C 3.963 0.198 -0.475
H 4.072 1.079 0.156
H -2.868 0.933 1.475
O 2.764 0.247 -1.226
C -1.563 -0.279 0.242
C 1.621 0.270 -0.417
H -3.309 -1.067 -0.790
H 1.687 -0.526 0.326
O 1.543 1.458 0.345
H -0.159 -1.634 1.195
H -2.894 1.376 -0.235
C -0.831 -0.098 -1.066
H -3.229 -1.485 0.925
H -2.180 -2.307 -0.236
C -2.251 1.048 0.582
C -2.636 -1.350 0.020
H 3.987 -0.697 0.153
H 0.038 0.062 1.679
H -1.511 1.825 0.772
H -1.320 -0.881 2.286
H 4.778 0.156 -1.191
H -1.496 -0.118 -1.926
C -0.686 -0.705 1.416

Rotational constants (GHz): 2.768, 0.647, 0.627